**Reaction enthalpies from bond strengths, computed (isolated molecules, 298.15 K, bond dissociation enthalpies in kJ/mol, machine-learned potential, ±2 kJ/mol)**

COCC(N)CO + hydrogen peroxide (OO) → COCC(O)CO + hydroxylamine (NO): ΔH -95.0 kJ/mol
  broken: C-N in COCC(N)CO 373.5, O-O in hydrogen peroxide (OO) 209.5
  formed: C-O in COCC(O)CO 412.1, N-O in hydroxylamine (NO) 265.9